## Calculated bonds broken and formed (gas phase, 298.15 K, bond dissociation enthalpies in kJ/mol, from a machine-learned potential, ±2 kJ/mol)

O=CC=CC(O)F + ClCl -> OC(F)Cl + O=CC=CCl: ΔH -91 kJ/mol
  broken: C-C in O=CC=CC(O)F 423, Cl-Cl in ClCl 242
  formed: C-Cl in OC(F)Cl 358, C-Cl in O=CC=CCl 398